Calculated geometry and vibrations (isolated molecules, Å, at the energy minimum):

CC(=O)N[C@H]1C[C@H](C[C@H]2[C@H](S)[C@H](F)C[C@@H]3CCC[C@@H]32)[C@H](F)N[C@H]1C, C18H30F2N2OS:

Vibrational wavenumbers, cm⁻¹: 18, 24, 30, 39, 50, 59, 78, 83, 104, 129, 138, 141, 156, 169, 196, 202, 206, 217, 224, 231, 243, 266, 278, 300, 332, 379, 400, 418, 429, 446, 458, 470, 495, 519, 550, 577, 588, 605, 611, 644, 683, 687, 699, 710, 764, 777, 784, 804, 823, 858, 878, 881, 898, 906, 921, 934, 939, 967, 984, 996, 999, 1009, 1015, 1029, 1033, 1046, 1052, 1054, 1059, 1060, 1094, 1096, 1114, 1130, 1141, 1147, 1150, 1172, 1181, 1192, 1209, 1213, 1232, 1241, 1245, 1255, 1266, 1269, 1274, 1290, 1295, 1307, 1319, 1332, 1341, 1344, 1349, 1352, 1355, 1362, 1372, 1378, 1382, 1386, 1392, 1397, 1403, 1406, 1413, 1415, 1419, 1422, 1434, 1478, 1490, 1492, 1493, 1494, 1495, 1498, 1504, 1510, 1519, 1523, 1541, 1740, 2713, 3003, 3021, 3030, 3034, 3038, 3041, 3042, 3050, 3051, 3054, 3054, 3054, 3062, 3067, 3076, 3082, 3082, 3088, 3090, 3100, 3104, 3105, 3116, 3119, 3132, 3132, 3158, 3538, 3633
Zero-point energy: 1237.5 kJ/mol
Entropy at 298.15 K (vibrations below 60 cm^-1 counted as 60): 696.5 J/(mol K)
Rotational constants (GHz): 0.350, 0.124, 0.109

54
CC(=O)N[C@H]1C[C@H](C[C@H]2[C@H](S)[C@H](F)C[C@@H]3CCC[C@@H]32)[C@H](F)N[C@H]1C
H -2.6693 4.0069 -2.0156
H 0.3596 -3.5774 3.0707
C -1.1390 -1.4136 3.7936
H 2.3406 -0.7396 -0.5269
H -1.8226 2.5303 -0.2266
H -1.9711 1.5560 -2.4662
F -0.0166 1.7269 1.4073
C -1.1365 2.8933 -1.0007
F 2.9140 -3.8272 2.3926
C -0.9981 1.7755 -2.0278
H 1.4013 -2.6673 4.1626
H -0.7770 -0.3480 1.3486
H -1.3381 -3.3241 1.5454
H 2.7143 -1.8499 2.2308
C 2.0803 -2.7370 2.1417
H -1.7965 4.9351 -0.7965
H 0.1043 -1.8911 -0.5304
H 0.2003 3.9647 0.1430
S 0.7427 -4.4078 0.3542
C 1.5100 -0.3999 0.0944
H 0.6026 2.8592 -2.8827
C -0.4643 0.5165 -1.3418
C -2.2908 -1.8966 2.8752
H 0.3922 2.1797 -6.3019
H 1.5640 1.1153 -1.4053
H 1.6599 1.3878 -5.3742
H 1.9555 -0.0440 1.0272
C -1.6309 -2.2753 1.5430
H -2.8444 -2.7269 3.3098
H 0.7542 -0.5460 3.1440
H 1.7334 2.3132 0.6465
C -1.6882 4.1814 -1.5770
C 0.9723 -2.6784 3.1598
H -2.2909 -2.1236 0.6878
N -0.1320 2.2103 -3.1061
O -0.9874 0.7618 -4.6118
H -1.0159 -2.0550 4.6663
N 0.1973 3.1379 -0.4393
C 0.8538 2.1181 -5.3209
H -0.3311 -0.2625 -2.0927
H -1.2178 0.1648 -0.6350
H -1.0322 4.5784 -2.3494
C 0.1352 -1.4207 2.9295
H 1.2728 3.0849 -5.0496
C -0.4033 -1.3623 1.4912
H -3.0017 -1.0853 2.7183
C 0.7544 2.0344 0.2570
H -1.3426 -0.4088 4.1616
C -0.1768 1.6296 -4.3322
H 2.4253 -2.7744 0.0412
H 1.8147 -5.1699 0.5938
C 0.8584 0.8032 -0.6305
C 0.6329 -1.6327 0.3909
C 1.5685 -2.8200 0.7129

CC(=O)N[C@H]1C[C@H](C[C@H]2[C@@H](S)[C@H](F)C[C@H]3CCC[C@H]32)[C@@H](F)N[C@H]1C, C18H30F2N2OS:

Vibrational wavenumbers, cm⁻¹: 22, 28, 43, 51, 61, 63, 78, 86, 95, 122, 142, 153, 157, 175, 182, 202, 203, 218, 226, 233, 276, 282, 296, 314, 344, 363, 391, 400, 439, 443, 457, 483, 502, 505, 515, 559, 570, 606, 624, 644, 658, 681, 716, 734, 753, 788, 812, 840, 848, 856, 874, 891, 905, 915, 925, 937, 944, 966, 972, 993, 998, 1003, 1031, 1035, 1039, 1045, 1058, 1061, 1062, 1073, 1086, 1102, 1116, 1129, 1134, 1149, 1161, 1181, 1186, 1192, 1203, 1220, 1230, 1239, 1246, 1247, 1254, 1263, 1283, 1299, 1306, 1311, 1320, 1324, 1336, 1343, 1348, 1350, 1356, 1360, 1368, 1371, 1379, 1393, 1396, 1400, 1401, 1407, 1411, 1414, 1417, 1422, 1434, 1478, 1479, 1482, 1487, 1495, 1495, 1496, 1504, 1509, 1510, 1523, 1542, 1738, 2702, 2943, 2993, 3010, 3024, 3027, 3034, 3042, 3043, 3044, 3046, 3054, 3055, 3060, 3065, 3068, 3076, 3091, 3091, 3091, 3092, 3096, 3104, 3115, 3117, 3134, 3134, 3156, 3512, 3629
Zero-point energy: 1237.2 kJ/mol
Entropy at 298.15 K (vibrations below 60 cm^-1 counted as 60): 694.5 J/(mol K)
Rotational constants (GHz): 0.343, 0.124, 0.112

54
CC(=O)N[C@H]1C[C@H](C[C@H]2[C@@H](S)[C@H](F)C[C@H]3CCC[C@H]32)[C@@H](F)N[C@H]1C
F 1.0169 -0.7777 -4.1664
C -0.4306 -2.5140 -2.3374
H 2.0589 -0.8297 0.6662
C 0.6030 0.7369 0.8894
H 2.5423 -2.0744 -4.0828
C -1.2438 2.4562 0.9906
C 1.0591 -0.7169 -1.2499
C -0.1410 4.6218 1.2990
C 2.2194 -1.1257 -2.1729
H -0.9688 -4.6215 -2.4532
H 0.2485 2.3083 -0.5551
H -1.9443 3.0253 0.3803
H 1.2121 1.3803 1.5310
H -2.4516 2.9030 3.5016
H -0.9625 1.0338 -0.5798
C 0.7630 -2.9219 -3.1976
H 2.7605 -0.2189 -2.4425
H -0.8714 -1.3480 -0.6193
H 0.4730 -2.7222 0.9232
H -1.6408 -3.6759 0.2854
N -0.4970 3.4071 1.7870
C -0.3307 1.6359 0.0791
H -0.8113 -0.8553 1.3697
N -1.0120 0.7772 2.7022
H 1.3320 -3.7146 -2.7076
S 3.4362 -2.2261 -1.3625
H -1.4766 0.2126 3.4038
H 0.4164 -3.3192 -4.1526
H -0.5631 -4.9904 -0.1405
C -2.0066 1.5111 1.9141
H -2.5761 0.8304 1.2626
C 0.6519 5.4941 2.2412
H -0.1326 3.0861 2.6675
C -1.2141 -3.7491 -1.8468
H -1.0616 -1.8441 -2.9223
C 0.0227 -1.8230 -1.0395
O -0.4657 4.9981 0.1843
C 0.3641 -3.0020 -0.1241
H 1.0858 4.9376 3.0695
H 1.4377 5.9889 1.6779
C 1.5882 -0.0749 0.0353
H 0.5530 0.0625 -1.8280
C -2.9766 2.2173 2.8397
F 0.6454 -0.7774 2.7181
C -0.8110 -3.9549 -0.3658
H -0.0088 6.2618 2.6406
H -3.7052 2.7841 2.2621
H 1.3001 -3.4695 -0.4321
H -2.2884 -3.5950 -1.9370
C -0.2078 -0.0897 1.8717
H 2.3907 0.6090 -0.2554
H 4.4307 -1.9724 -2.2204
H -3.5169 1.4945 3.4515
C 1.7054 -1.7696 -3.4534